**Conformers, calculated (isolated molecules, atoms numbered as in the SMILES, hydrogens last, ±0.4 kJ/mol)**

ONc1ccnnc1

conformer: shape | relative energy (kJ/mol)
- 1: H9-O1-N2-C3 122°; O1-N2-C3-C4 -22° | 0.0
- 2: H9-O1-N2-C3 122°; O1-N2-C3-C4 159° | 2.9

C[SiH2]CS

- 1: C1-Si2-C3-S4 64°; Si2-C3-S4-H12 49° | 0.0
- 2: C1-Si2-C3-S4 -176°; Si2-C3-S4-H12 47° | 1.8
- 3: C1-Si2-C3-S4 59°; Si2-C3-S4-H12 -58° | 2.0
- 4: C1-Si2-C3-S4 -61°; Si2-C3-S4-H12 -179° | 2.8
- 5: C1-Si2-C3-S4 -180°; Si2-C3-S4-H12 180° | 4.6

C=C(C)COC(=O)/C=C/S(C)(=O)=O

- 1: C1-C2-C4-O5 -124°; C2-C4-O5-C6 -175°; C4-O5-C6-O7 -1°; O5-C6-C8-C9 -177°; C8-C9-S10-C11 117° | 0.0
- 2: C1-C2-C4-O5 122°; C2-C4-O5-C6 172°; C4-O5-C6-O7 0°; O5-C6-C8-C9 180°; C8-C9-S10-C11 115° | 0.4
- 3: C1-C2-C4-O5 -116°; C2-C4-O5-C6 88°; C4-O5-C6-O7 3°; O5-C6-C8-C9 -176°; C8-C9-S10-C11 118° | 1.1
- 4: C1-C2-C4-O5 1°; C2-C4-O5-C6 179°; C4-O5-C6-O7 0°; O5-C6-C8-C9 -178°; C8-C9-S10-C11 116° | 1.4
- 5: C1-C2-C4-O5 5°; C2-C4-O5-C6 88°; C4-O5-C6-O7 2°; O5-C6-C8-C9 -176°; C8-C9-S10-C11 118° | 1.4

C=C(C)COC(=O)/C=C\S(C)(=O)=O

- 1: C1-C2-C4-O5 124°; C2-C4-O5-C6 162°; C4-O5-C6-O7 8°; O5-C6-C8-C9 110°; C8-C9-S10-C11 85° | 0.0
- 2: C1-C2-C4-O5 116°; C2-C4-O5-C6 -180°; C4-O5-C6-O7 -12°; O5-C6-C8-C9 -60°; C8-C9-S10-C11 91° | 1.6
- 3: C1-C2-C4-O5 -7°; C2-C4-O5-C6 172°; C4-O5-C6-O7 -10°; O5-C6-C8-C9 -61°; C8-C9-S10-C11 92° | 3.3
- 4: C1-C2-C4-O5 1°; C2-C4-O5-C6 -177°; C4-O5-C6-O7 5°; O5-C6-C8-C9 117°; C8-C9-S10-C11 85° | 3.4